# Computed bond strengths (isolated molecules, 298.15 K, some bonds left out, machine-learned potential, ±0.02 eV)

## CC(C)C=CCN(C)C

bond: radicals formed; bond dissociation enthalpy (eV)
C-N: [CH2]C=CC(C)C + C[N]C; 2.836
C-C: methyl radical, [CH3] + C[CH]C=CCN(C)C; 3.267
C-N: C[N]CC=CC(C)C + methyl radical, [CH3]; 3.447
C-H: CC(C)C=C[CH]N(C)C + hydrogen atom, [H]; 3.481
C-H: C[C](C)C=CCN(C)C + hydrogen atom, [H]; 3.606
C-H: [CH2]N(C)CC=CC(C)C + hydrogen atom, [H]; 4.018
C-C: [CH]=CC(C)C + [CH2]N(C)C; 4.033
C-C: isopropyl radical, C[CH]C + [CH]=CCN(C)C; 4.320
C-H: [CH2]C(C)C=CCN(C)C + hydrogen atom, [H]; 4.423
C-H: CC(C)[C]=CCN(C)C + hydrogen atom, [H]; 4.710
C-H: CC(C)C=[C]CN(C)C + hydrogen atom, [H]; 4.739

## CC(C)(C)CC#CCS(C)(=O)=O

C-S: [CH2]C#CCC(C)(C)C + C[S](=O)=O; 2.606
C-S: CC(C)(C)CC#CC[S](=O)=O + methyl radical, [CH3]; 3.156
C-C: tert-butyl radical, C[C](C)C + [CH2]C#CCS(C)(=O)=O; 3.385
C-C: methyl radical, [CH3] + C[C](C)CC#CCS(C)(=O)=O; 3.861
C-H: CC(C)(C)CC#C[CH]S(C)(=O)=O + hydrogen atom, [H]; 3.904
C-H: CC(C)(C)[CH]C#CCS(C)(=O)=O + hydrogen atom, [H]; 3.906
C-H: [CH2]C(C)(C)CC#CCS(C)(=O)=O + hydrogen atom, [H]; 4.452
C-H: [CH2]S(=O)(=O)CC#CCC(C)(C)C + hydrogen atom, [H]; 4.541
C-C: [C]#CCC(C)(C)C + [CH2]S(C)(=O)=O; 5.502
C-C: [CH2]C(C)(C)C + [C]#CCS(C)(=O)=O; 5.591

## OCCc1cc(-c2cccs2)n[nH]1

C-C: [CH2]O + [CH2]c1cc(-c2cccs2)n[nH]1; 3.328
C-H: OC[CH]c1cc(-c2cccs2)n[nH]1 + hydrogen atom, [H]; 3.856
C-H: O[CH]Cc1cc(-c2cccs2)n[nH]1 + hydrogen atom, [H]; 4.169
C-O: hydroxyl radical, [OH] + [CH2]Cc1cc(-c2cccs2)n[nH]1; 4.184
N-H: OCCC1=CC(c2cccs2)=N[N]1 + hydrogen atom, [H]; 4.254
O-H: [O]CCc1cc(-c2cccs2)n[nH]1 + hydrogen atom, [H]; 4.595
C-C: [CH2]CO + [c]1cc(-c2cccs2)n[nH]1; 4.912
C-H: OCCc1cc(-c2[c]ccs2)n[nH]1 + hydrogen atom, [H]; 4.998
C-H: OCCc1cc(-c2c[c]cs2)n[nH]1 + hydrogen atom, [H]; 4.999
C-H: OCCc1cc(-c2cc[c]s2)n[nH]1 + hydrogen atom, [H]; 5.091
C-H: OCCc1[c]c(-c2cccs2)n[nH]1 + hydrogen atom, [H]; 5.217
C-C: OCCc1c[c]n[nH]1 + [c]1cccs1; 5.596

## O=S(=O)(Nc1ncnc(Cc2ccccc2)n1)C1NCCCS1

C-S: O=[S](=O)Nc1ncnc(Cc2ccccc2)n1 + [CH]1NCCCS1; 2.918
C-H: O=S(=O)(Nc1ncnc([CH]c2ccccc2)n1)C1NCCCS1 + hydrogen atom, [H]; 3.695
C-H: O=S(=O)(Nc1ncnc(Cc2ccccc2)n1)[C]1NCCCS1 + hydrogen atom, [H]; 3.770
C-C: O=S(=O)(Nc1n[c]ncn1)C1NCCCS1 + benzyl radical, [CH2]c1ccccc1; 3.948
C-H: O=S(=O)(Nc1ncnc(Cc2ccccc2)n1)C1N[CH]CCS1 + hydrogen atom, [H]; 3.963
C-H: O=S(=O)(Nc1ncnc(Cc2ccccc2)n1)C1NCC[CH]S1 + hydrogen atom, [H]; 4.099
C-C: [CH2]c1ncnc(NS(=O)(=O)C2NCCCS2)n1 + phenyl radical, [c]1ccccc1; 4.110
N-H: O=S(=O)(Nc1ncnc(Cc2ccccc2)n1)C1[N]CCCS1 + hydrogen atom, [H]; 4.232
C-H: O=S(=O)(Nc1ncnc(Cc2ccccc2)n1)C1NC[CH]CS1 + hydrogen atom, [H]; 4.342
C-H: O=S(=O)(Nc1n[c]nc(Cc2ccccc2)n1)C1NCCCS1 + hydrogen atom, [H]; 4.610
C-N: [NH]S(=O)(=O)C1NCCCS1 + [c]1ncnc(Cc2ccccc2)n1; 4.718
N-H: O=S(=O)([N]c1ncnc(Cc2ccccc2)n1)C1NCCCS1 + hydrogen atom, [H]; 4.782
C-H: O=S(=O)(Nc1ncnc(Cc2[c]cccc2)n1)C1NCCCS1 + hydrogen atom, [H]; 4.822
C-H: O=S(=O)(Nc1ncnc(Cc2c[c]ccc2)n1)C1NCCCS1 + hydrogen atom, [H]; 4.885
C-H: O=S(=O)(Nc1ncnc(Cc2cc[c]cc2)n1)C1NCCCS1 + hydrogen atom, [H]; 4.897

## O=C(Cc1cccs1)ON=Cc1ccncc1

N-O: [O]C(=O)Cc1cccs1 + [N]=Cc1ccncc1; 2.267
C-O: O=[C]Cc1cccs1 + [O]N=Cc1ccncc1; 3.099
C-C: O=[C]ON=Cc1ccncc1 + [CH2]c1cccs1; 3.291
C-H: O=C([CH]c1cccs1)ON=Cc1ccncc1 + hydrogen atom, [H]; 3.462
C-C: [CH2]C(=O)ON=Cc1ccncc1 + [c]1cccs1; 4.457
C-H: O=C(Cc1cccs1)ON=[C]c1ccncc1 + hydrogen atom, [H]; 4.507
C-H: O=C(Cc1cccs1)ON=Cc1c[c]ncc1 + hydrogen atom, [H]; 4.674
C-C: [CH]=NOC(=O)Cc1cccs1 + [c]1ccncc1; 4.827
C-H: O=C(Cc1cccs1)ON=Cc1[c]cncc1 + hydrogen atom, [H]; 4.936
C-H: O=C(Cc1c[c]cs1)ON=Cc1ccncc1 + hydrogen atom, [H]; 5.010
C-H: O=C(Cc1[c]ccs1)ON=Cc1ccncc1 + hydrogen atom, [H]; 5.032
C-H: O=C(Cc1cc[c]s1)ON=Cc1ccncc1 + hydrogen atom, [H]; 5.112

## Cc1cnc(S)nc1

C-S: Cc1cn[c]nc1 + sulfanyl radical, [SH]; 3.780
S-H: Cc1cnc([S])nc1 + hydrogen atom, [H]; 3.882
C-H: [CH2]c1cnc(S)nc1 + hydrogen atom, [H]; 3.895
C-C: methyl radical, [CH3] + Sc1nc[c]cn1; 4.596
C-H: Cc1[c]nc(S)nc1 + hydrogen atom, [H]; 4.611